**Conformers (calculated, isolated molecules, atoms numbered as in the SMILES, hydrogens last, machine-learned potential, ±0.1 kcal/mol)**

C#CO/N=C/[C@H]1CNCc2cn[nH]c21:

conformer	shape	energy above the lowest (kcal/mol)
1	C2-O3-N4-C5 -180°; N4-C5-C6-C7 131°	0.00
2	C2-O3-N4-C5 -180°; N4-C5-C6-C7 124°	0.66
3	C2-O3-N4-C5 178°; N4-C5-C6-C7 -141°	0.99
4	C2-O3-N4-C5 -179°; N4-C5-C6-C7 128°	1.20

C#CO/N=C\[C@H]1CNCc2cn[nH]c21:

conformer	shape	energy above the lowest (kcal/mol)
1	C2-O3-N4-C5 -177°; N4-C5-C6-C7 161°	0.00
2	C2-O3-N4-C5 -175°; N4-C5-C6-C7 160°	1.49
3	C2-O3-N4-C5 -177°; N4-C5-C6-C7 162°	1.72

C#CO/N=C/C[C@](C)(c1nc(Cl)nnc1Cl)[C@H](C)C(=O)O:

conformer	shape	energy above the lowest (kcal/mol)
1	C2-O3-N4-C5 -178°; N4-C5-C6-C7 6°; C5-C6-C7-C8 59°; C6-C7-C9-N10 -16°; C6-C7-C17-C18 50°	0.00
2	C2-O3-N4-C5 -163°; N4-C5-C6-C7 -82°; C5-C6-C7-C8 -178°; C6-C7-C9-N10 -111°; C6-C7-C17-C18 -65°	0.28
3	C2-O3-N4-C5 -174°; N4-C5-C6-C7 2°; C5-C6-C7-C8 76°; C6-C7-C9-N10 133°; C6-C7-C17-C18 -56°	0.50
4	C2-O3-N4-C5 178°; N4-C5-C6-C7 -111°; C5-C6-C7-C8 51°; C6-C7-C9-N10 -5°; C6-C7-C17-C18 50°	0.73
5	C2-O3-N4-C5 180°; N4-C5-C6-C7 8°; C5-C6-C7-C8 66°; C6-C7-C9-N10 -37°; C6-C7-C17-C18 -179°	1.73

C#CO/N=C\C[C@](C)(c1nc(Cl)nnc1Cl)[C@H](C)C(=O)O:

conformer	shape	energy above the lowest (kcal/mol)
1	C2-O3-N4-C5 -173°; N4-C5-C6-C7 133°; C5-C6-C7-C8 54°; C6-C7-C9-N10 -6°; C6-C7-C17-C18 51°	0.00
2	C2-O3-N4-C5 -179°; N4-C5-C6-C7 -104°; C5-C6-C7-C8 66°; C6-C7-C9-N10 -59°; C6-C7-C17-C18 -67°	0.23
3	C2-O3-N4-C5 -180°; N4-C5-C6-C7 -101°; C5-C6-C7-C8 -52°; C6-C7-C9-N10 -128°; C6-C7-C17-C18 -165°	0.81
4	C2-O3-N4-C5 -179°; N4-C5-C6-C7 102°; C5-C6-C7-C8 -63°; C6-C7-C9-N10 -39°; C6-C7-C17-C18 178°	1.32